## Geometry and vibrations, computed (isolated molecules, Å, at the energy minimum)

### Cc1ccc(C(=O)O)cc1/C=N/[C@H]1CCS[C@H](CN)[C@@H](C)C1, C17H24N2O2S

46
Cc1ccc(C(=O)O)cc1/C=N/[C@H]1CCS[C@H](CN)[C@@H](C)C1 C17H24N2O2S
H 3.9826 0.0998 -2.0434
C 3.5276 1.0472 -3.9019
H 3.5710 0.1361 -4.4989
H -0.4770 0.6122 -1.2505
H -4.2575 -1.0104 -0.0035
H -3.8859 -2.0803 5.1907
H 2.8401 -2.0532 -2.4971
O 0.0723 -1.8033 5.2695
C 1.4203 -0.3042 -0.8712
H -5.2677 -1.4131 3.2413
C -1.4346 -1.0473 3.1035
O -1.7304 -2.4102 6.4489
S 3.2037 2.2149 -1.4441
C 1.4680 2.7280 -1.3348
H 2.2881 -1.4112 -4.0488
C -4.4735 -0.4107 0.8809
N 2.5241 1.9308 -4.4911
H 1.0947 0.4138 -2.8816
C 2.0472 -1.4875 -2.9906
H 2.6973 2.0395 -5.4810
C -1.2558 -1.9678 5.4321
C 3.1647 0.6952 -2.4603
C 1.8723 -0.1189 -2.3300
C -3.4285 -1.6855 4.2952
H 1.3012 2.1012 0.7103
H 1.5267 3.8017 -1.1556
C 0.2803 0.6258 -0.4502
C -2.2040 -0.6720 2.0006
H -4.3320 0.6354 0.6109
H -0.2083 2.6513 -0.0041
H 0.9837 2.5874 -2.3008
H -2.1446 0.0133 -0.0905
N -0.2852 0.1186 0.7898
C -2.0406 -1.5530 4.2452
H -0.3622 -0.9369 3.0475
C -3.6007 -0.8050 2.0419
C -4.1914 -1.3121 3.2018
C 0.6980 2.0705 -0.1986
C -1.5297 -0.1435 0.8013
H 1.1254 -2.0624 -2.9050
H 4.5333 1.4801 -3.9008
H 2.2585 -0.1869 -0.1812
H 2.6215 2.8508 -4.0775
H 1.0527 -1.3244 -0.7449
H 0.4762 -2.1008 6.0937
H -5.5218 -0.5531 1.1331

Vibrational wavenumbers, cm⁻¹: 12, 24, 30, 39, 50, 84, 94, 103, 126, 138, 159, 163, 197, 210, 220, 230, 250, 271, 296, 302, 319, 342, 350, 354, 366, 402, 416, 430, 443, 462, 492, 519, 541, 568, 607, 613, 616, 660, 681, 726, 729, 734, 777, 799, 824, 847, 859, 879, 891, 917, 934, 954, 962, 966, 983, 996, 1005, 1019, 1038, 1043, 1061, 1078, 1093, 1105, 1112, 1119, 1141, 1148, 1161, 1169, 1191, 1204, 1216, 1227, 1257, 1264, 1270, 1299, 1303, 1312, 1325, 1328, 1341, 1348, 1374, 1388, 1392, 1395, 1401, 1409, 1418, 1423, 1425, 1446, 1474, 1480, 1492, 1498, 1498, 1504, 1507, 1524, 1534, 1620, 1648, 1655, 1693, 1795, 2932, 3001, 3024, 3030, 3030, 3031, 3037, 3041, 3053, 3058, 3081, 3082, 3084, 3104, 3105, 3110, 3126, 3131, 3181, 3213, 3223, 3493, 3583, 3780
Zero-point energy: 10.642 eV
Entropy at 298.15 K (vibrations below 60 cm^-1 counted as 60): 652.7 J/(mol K)
Rotational constants (GHz): 0.510, 0.096, 0.089

### Cc1ccc(C(=O)O)cc1/C=N/[C@H]1CCS[C@@H](CN)[C@H](C)C1, C17H24N2O2S

46
Cc1ccc(C(=O)O)cc1/C=N/[C@H]1CCS[C@@H](CN)[C@H](C)C1 C17H24N2O2S
C 1.7301 -0.5926 0.5357
C -2.0637 2.6356 0.7790
C -2.9724 3.6231 1.1351
H -1.8968 -0.6216 -0.3137
C 1.0938 -2.9526 1.2268
H 5.6197 -3.6622 -0.9436
C -4.7799 2.1582 0.5349
H 0.5115 -3.2612 0.3591
H -2.9641 6.5938 2.2391
C 0.6094 -0.4732 -0.5054
H -4.0223 -0.3853 -1.3323
C -2.5049 1.4031 0.2994
C -4.3413 3.3843 1.0110
H 2.8894 -1.9202 1.6985
H 0.4217 -2.4723 1.9389
H -5.0493 4.1512 1.2859
H -4.1343 -0.9860 0.3163
C -4.4098 -0.1595 -0.3392
H 2.5606 0.0640 0.2644
H -5.4951 -0.1295 -0.4013
H 1.3353 -0.1995 1.4743
H -1.0031 2.8193 0.8735
C 2.2316 -2.0164 0.8270
C -2.4440 4.9108 1.6443
H 4.4963 -1.0096 -0.4886
H 0.2704 -0.3498 -2.6102
H 5.0409 -2.7334 -2.1332
O -3.4185 5.8064 1.9159
H 1.3213 0.9056 -1.9757
C -3.8819 1.1524 0.1753
H 3.2373 -0.4917 -1.9772
S 2.3392 -2.6988 -1.9194
H 1.4920 -3.8538 1.6932
H 3.1890 -3.7213 -0.0384
C 3.1020 -2.6530 -0.2653
C 2.3267 -0.9433 -2.3667
C 1.0966 -0.1629 -1.9214
H 4.9306 -2.1811 0.7239
H 2.4090 -0.9196 -3.4527
H -5.8413 1.9731 0.4375
H 0.0462 -1.4120 -0.5341
C -1.5159 0.3754 -0.0717
N -0.2688 0.6231 -0.1121
N 5.4591 -2.6989 -1.2108
O -1.2777 5.1627 1.8092
C 4.5253 -2.0808 -0.2851

Vibrational wavenumbers, cm⁻¹: 12, 27, 30, 47, 68, 71, 94, 103, 126, 158, 168, 175, 195, 196, 229, 233, 251, 255, 271, 295, 300, 316, 346, 350, 363, 398, 430, 464, 471, 485, 495, 526, 540, 565, 575, 609, 616, 653, 682, 706, 726, 729, 774, 775, 818, 844, 854, 879, 893, 918, 930, 954, 958, 977, 984, 991, 1011, 1021, 1022, 1049, 1054, 1061, 1081, 1105, 1111, 1124, 1145, 1154, 1158, 1187, 1193, 1209, 1215, 1235, 1247, 1257, 1280, 1297, 1300, 1315, 1326, 1329, 1351, 1366, 1370, 1382, 1384, 1390, 1401, 1404, 1412, 1419, 1428, 1457, 1466, 1489, 1496, 1498, 1501, 1505, 1508, 1518, 1532, 1617, 1658, 1673, 1691, 1801, 2998, 3011, 3017, 3029, 3032, 3033, 3036, 3042, 3043, 3068, 3075, 3078, 3085, 3105, 3106, 3113, 3119, 3131, 3181, 3215, 3221, 3487, 3568, 3781
Zero-point energy: 10.643 eV
Entropy at 298.15 K (vibrations below 60 cm^-1 counted as 60): 652.6 J/(mol K)
Rotational constants (GHz): 0.534, 0.097, 0.090

### Cc1ccc(C(=O)O)cc1/C=N\[C@H]1CCS[C@H](CN)[C@@H](C)C1, C17H24N2O2S

46
Cc1ccc(C(=O)O)cc1/C=N\[C@H]1CCS[C@H](CN)[C@@H](C)C1 C17H24N2O2S
H 3.4611 -4.5995 0.2375
C -1.5554 2.3963 1.2823
H -0.0686 -0.7194 -0.3895
C 3.8602 -2.0871 0.7643
H -1.1030 -2.3188 -1.8740
O 4.1865 1.9665 1.5546
H -2.3060 -0.8866 -3.3632
H 4.7346 -2.6710 0.5091
H -1.4698 3.4259 0.9364
N -2.9472 3.6551 -2.6103
H -1.4129 3.6735 -1.2148
C 1.4826 -1.9553 1.1465
H -3.4281 2.9954 -3.2098
H 1.7703 -4.3886 -0.2291
C 1.6209 -0.5964 1.4102
N -0.9582 -2.2849 0.7363
H 4.9611 -0.2516 0.9616
C 2.9339 1.4731 1.6247
C -1.9344 2.9466 -1.8401
S -3.3946 0.6180 -1.9380
H -1.1277 0.1536 -2.5880
C -1.7437 -1.5675 -1.4033
C -2.5752 1.8975 -0.9389
H -1.1724 2.4498 -2.4567
H 0.7643 0.0024 1.6847
H 4.1101 2.9083 1.7510
C 0.1579 -2.6250 1.2484
H -2.4816 2.3104 1.8533
H -0.7152 2.2002 1.9472
C -1.0577 -1.1104 -0.1220
C -1.8019 -0.0146 0.6537
C 3.9941 -0.7282 1.0163
H -2.8674 -0.2466 0.6979
C 2.8672 0.0205 1.3444
H -1.4366 -0.0487 1.6826
H 0.1464 -3.5390 1.8409
H -2.5176 4.3462 -3.2095
O 1.9822 2.1665 1.8870
C -2.0152 -0.4557 -2.4059
H 2.1810 -4.7344 1.4414
C -1.5689 1.4037 0.1180
H -0.5758 1.4240 -0.3470
H -3.4214 2.3668 -0.4298
C 2.6199 -2.7194 0.8301
C 2.5037 -4.1912 0.5521
H -2.6812 -2.0605 -1.1425

Vibrational wavenumbers, cm⁻¹: 18, 20, 42, 52, 66, 84, 102, 108, 131, 136, 169, 170, 194, 226, 237, 244, 262, 271, 294, 303, 309, 321, 347, 360, 385, 414, 432, 444, 466, 477, 500, 517, 523, 540, 592, 603, 624, 674, 681, 718, 720, 737, 776, 805, 834, 854, 856, 879, 884, 918, 926, 936, 960, 967, 980, 988, 1011, 1020, 1033, 1043, 1060, 1062, 1090, 1101, 1110, 1128, 1146, 1149, 1171, 1180, 1188, 1204, 1217, 1229, 1250, 1252, 1280, 1288, 1300, 1308, 1323, 1325, 1341, 1350, 1367, 1386, 1387, 1395, 1412, 1415, 1418, 1422, 1428, 1451, 1466, 1481, 1492, 1493, 1500, 1501, 1507, 1515, 1529, 1616, 1650, 1659, 1681, 1792, 2961, 2988, 2997, 3022, 3031, 3037, 3039, 3044, 3046, 3065, 3084, 3087, 3090, 3101, 3103, 3108, 3121, 3134, 3182, 3209, 3220, 3496, 3588, 3779
Zero-point energy: 10.646 eV
Entropy at 298.15 K (vibrations below 60 cm^-1 counted as 60): 645.5 J/(mol K)
Rotational constants (GHz): 0.363, 0.165, 0.128